**Loss of carbon dioxide by substituent, computed (gas phase, 298.15 K, ±3 kJ/mol)**

| substituent | molecule | product | reaction enthalpy (kJ/mol) |
| --- | --- | --- | --- |
| nitro | C=CCNC(C(=O)O)[N+](=O)[O-] | C=CCNC[N+](=O)[O-] + O=C=O | -47 |
| propynyl | C=CCNC(C#CC)C(=O)O | C=CCNCC#CC + O=C=O | -33 |
| mercapto | C=CCNC(S)C(=O)O | C=CCNCS + O=C=O | -31 |
| 4-pyridyl | C=CCNC(C(=O)O)c1ccncc1 | C=CCNCc1ccncc1 + O=C=O | -27 |
| H | C=CCNCC(=O)O | C=CCNC + O=C=O | -25 |
| dimethylamino | C=CCNC(C(=O)O)N(C)C | C=CCNCN(C)C + O=C=O | -21 |